Enthalpies of homolysis (computed, gas phase, 298.15 K, from a machine-learned potential, ±1.8 kJ/mol)

CCN=C=O

bond: radicals formed | enthalpy of homolysis (kJ/mol)
C-C: [CH3] + [CH2]N=C=O | 352
C-N: [CH2]C + [N]=C=O | 382
C-H: C[CH]N=C=O + [H] | 385
C-H: [CH2]CN=C=O + [H] | 429

CN(C)CN=C=O

C-N: C[N]C + [CH2]N=C=O | 321
C-N: [CH3] + C[N]CN=C=O | 337
C-N: [CH2]N(C)C + [N]=C=O | 362
C-H: CN(C)[CH]N=C=O + [H] | 377
C-H: [CH2]N(C)CN=C=O + [H] | 395

CS(=O)(=O)CN=C=O

C-S: C[S](=O)=O + [CH2]N=C=O | 264
C-S: [CH3] + O=C=NC[S](=O)=O | 304
C-N: [CH2]S(C)(=O)=O + [N]=C=O | 383
C-H: CS(=O)(=O)[CH]N=C=O + [H] | 388
C-H: [CH2]S(=O)(=O)CN=C=O + [H] | 440

CS(=O)CN=C=O

C-S: C[S]=O + [CH2]N=C=O | 199
C-S: [CH3] + O=C=NC[S]=O | 237
C-N: [CH2]S(C)=O + [N]=C=O | 381
C-H: CS(=O)[CH]N=C=O + [H] | 384
C-H: [CH2]S(=O)CN=C=O + [H] | 428

CSCN=C=O

C-S: C[S] + [CH2]N=C=O | 278
C-S: [CH3] + O=C=NC[S] | 313
C-N: [CH2]SC + [N]=C=O | 349
C-H: CS[CH]N=C=O + [H] | 376
C-H: [CH2]SCN=C=O + [H] | 396

N#CCN=C=O

C-N: [CH2]C#N + [N]=C=O | 328
C-H: N#C[CH]N=C=O + [H] | 359
C-C: [C]#N + [CH2]N=C=O | 452